Bond dissociation enthalpies, calculated (gas phase, 298.15 K, machine-learned potential, ±0.5 kcal/mol)

COCOC(=O)NCC(N)=O

| bond | radicals formed | bond dissociation enthalpy (kcal/mol) |
| --- | --- | --- |
| C-O | [CH3] + NC(=O)CNC(=O)OC[O] | 83.2 |
| C-O | C[O] + [CH2]OC(=O)NCC(N)=O | 89.8 |
| C-O | [CH2]OC + NC(=O)CNC([O])=O | 91.1 |
| C-O | COC[O] + NC(=O)CN[C]=O | 97.3 |
| C-N | COCO[C]=O + [NH]CC(N)=O | 100.1 |
| C-N | COCOC([NH])=O + [CH2]C(N)=O | 94.8 |
| C-C | [CH2]NC(=O)OCOC + N[C]=O | 82.2 |
| C-N | COCOC(=O)NC[C]=O + [NH2] | 102.0 |
| C-H | [CH2]OCOC(=O)NCC(N)=O + [H] | 97.7 |
| C-H | CO[CH]OC(=O)NCC(N)=O + [H] | 99.0 |
| N-H | COCOC(=O)[N]CC(N)=O + [H] | 109.3 |
| C-H | COCOC(=O)N[CH]C(N)=O + [H] | 86.0 |
| N-H | COCOC(=O)NCC([NH])=O + [H] | 114.3 |

COCOC(=O)NCC1CC1

| bond | radicals formed | bond dissociation enthalpy (kcal/mol) |
| --- | --- | --- |
| C-O | [CH3] + [O]COC(=O)NCC1CC1 | 82.6 |
| C-O | C[O] + [CH2]OC(=O)NCC1CC1 | 89.3 |
| C-O | [CH2]OC + [O]C(=O)NCC1CC1 | 90.1 |
| C-O | COC[O] + O=[C]NCC1CC1 | 96.6 |
| C-N | COCO[C]=O + [NH]CC1CC1 | 101.3 |
| C-N | COCOC([NH])=O + [CH2]C1CC1 | 94.8 |
| C-C | [CH2]NC(=O)OCOC + [CH]1CC1 | 93.0 |
| C-H | [CH2]OCOC(=O)NCC1CC1 + [H] | 97.4 |
| C-H | CO[CH]OC(=O)NCC1CC1 + [H] | 98.8 |
| N-H | COCOC(=O)[N]CC1CC1 + [H] | 108.6 |
| C-H | COCOC(=O)N[CH]C1CC1 + [H] | 94.1 |
| C-H | COCOC(=O)NC[C]1CC1 + [H] | 107.8 |
| C-H | COCOC(=O)NCC1[CH]C1 + [H] | 109.0 |

COCOC(=O)NCC=O

| bond | radicals formed | bond dissociation enthalpy (kcal/mol) |
| --- | --- | --- |
| C-O | [CH3] + [O]COC(=O)NCC=O | 82.5 |
| C-O | C[O] + [CH2]OC(=O)NCC=O | 89.2 |
| C-O | [CH2]OC + [O]C(=O)NCC=O | 90.7 |
| C-O | COC[O] + O=[C]NCC=O | 96.9 |
| C-N | COCO[C]=O + [NH]CC=O | 101.5 |
| C-N | COCOC([NH])=O + [CH2]C=O | 90.1 |
| C-C | [CH2]NC(=O)OCOC + [CH]=O | 77.4 |
| C-H | [CH2]OCOC(=O)NCC=O + [H] | 97.6 |
| C-H | CO[CH]OC(=O)NCC=O + [H] | 98.9 |
| N-H | COCOC(=O)[N]CC=O + [H] | 110.1 |
| C-H | COCOC(=O)N[CH]C=O + [H] | 79.6 |
| C-H | COCOC(=O)NC[C]=O + [H] | 91.6 |